**Calculated conformers of O=C(C[SiH3])/N=C/C1CC1 (gas phase, atoms numbered as in the SMILES, hydrogens last, ±0.4 kJ/mol)**

conformer: shape | relative energy (kJ/mol)
1: O1-C2-C3-Si4 -94°; O1-C2-N5-C6 -41°; N5-C6-C7-C8 -146° | 0.0
2: O1-C2-C3-Si4 92°; O1-C2-N5-C6 41°; N5-C6-C7-C8 35° | 0.7
3: O1-C2-C3-Si4 108°; O1-C2-N5-C6 -40°; N5-C6-C7-C8 145° | 1.0
4: O1-C2-C3-Si4 97°; O1-C2-N5-C6 -43°; N5-C6-C7-C8 144° | 1.0
5: O1-C2-C3-Si4 103°; O1-C2-N5-C6 -39°; N5-C6-C7-C8 -36° | 1.6